Calculated acidities of CN(C)CNc1cccc(F)c1 (gas phase, 298.15 K, machine-learned potential, ±0.5 kcal/mol):

{"ion_formed": "CN(C)C[N-]c1cccc(F)c1", "atom": "N", "deprotonation_enthalpy_kcal_per_mol": 356.4}